Heats of reaction (computed, gas phase, 298.15 K, ±1.5 to 4 kJ/mol):

reaction: type, reaction enthalpy (kJ/mol), ΔG (kJ/mol), log10 K
Nc1cccc(C(=O)CO)c1 + chlorine (ClCl) → Nc1ccc(Cl)c(C(=O)CO)c1 + hydrogen chloride (Cl): chlorination of the aromatic ring, -103.5, -99.8, 17.5
C=COC(C=CS)c1ccc(C#N)cc1 + nitric acid (O[N+](=O)[O-]) → C=COC(C=CS)c1ccc(C#N)c([N+](=O)[O-])c1 + water (O): nitration of the aromatic ring with nitric acid, -94.3, -89.4, 15.7
NC(C(=O)NCC=O)C(F)(F)F + methanol (CO) → COC(O)CNC(=O)C(N)C(F)(F)F: addition of methanol to the carbonyl group, -59.3, -1.6, 0.3
C=NC[SiH3] + hydrogen ([H][H]) → CNC[SiH3]: hydrogenation of the C=N bond, -92.8, -57.1, 10.0
N#Cc1nc2ccccc2[nH]1 + methane (C) → hydrogen cyanide (C#N) + Cc1nc2ccccc2[nH]1: exchange of groups with methane, 5.8, 1.7, -0.3
CC(=O)NC1CCN(C(C)=O)CC1 + water (O) → CC(=O)N1CCC(N)CC1 + acetic acid (CC(=O)O): hydrolysis of the C(=O)-N bond, 16.2, 11.6, -2.0
CC(C)C[Si](C)(C)CN(C)COc1[nH]nnc1F + methane (C) → ethane (CC) + CCC[Si](C)(C)CN(C)COc1[nH]nnc1F: exchange of groups with methane, 23.2, 13.5, -2.4
C#Cc1nc2ccc(C(C)=O)cc2[nH]1 + nitric acid (O[N+](=O)[O-]) → C#Cc1nc2c([N+](=O)[O-])cc(C(C)=O)cc2[nH]1 + water (O): nitration of the aromatic ring with nitric acid, -103.5, -98.0, 17.2